Tautomers, computed (gas phase, 298.15 K, from a machine-learned potential, ±0.5 kcal/mol)

| tautomer A | tautomer B | ΔH (A to B) (kcal/mol) | ΔG (A to B) (kcal/mol) |
| --- | --- | --- | --- |
| NC1CC(C2CC2)OC1=O | N=C1CC(C2CC2)OC1O | 20.0 | 20.0 |
| NC1CC(C2CC2)OC1=O | NC1=CC(C2CC2)OC1O | 20.2 | 20.4 |
| NC1CC(C2CC2)OC1=O | NC1=C(O)OC(C2CC2)C1 | 25.0 | 24.2 |
| NC1CC(C=O)C(=O)O1 | NC1CC(C=O)=C(O)O1 | 7.7 | 8.0 |
| NC1CC(C=O)C(=O)O1 | NC1CC(=CO)C(=O)O1 | -0.7 | -0.4 |